# Isomers of C9H13F3O2 (computed, gas phase, 298.15 K, machine-learned potential, ±0.2 kcal/mol)

isomer	ΔH relative to the lowest isomer listed (kcal/mol)
FC(F)(F)O[C@H]1CC[C@H]2COCC[C@H]21	0.0
FC(F)(F)O[C@H]1CC[C@@H]2COCC[C@@H]21	0.4
FC(F)(F)O[C@H]1CC[C@H]2COCC[C@@H]21	0.7
FC(F)(F)O[C@H]1CC[C@@H]2COCC[C@H]21	0.9